Reaction enthalpies from bond strengths (calculated, gas phase, 298.15 K, bond dissociation enthalpies in kJ/mol, from a machine-learned potential, ±2 kJ/mol)

CCOC(=O)C(C)O + hydrogen chloride, Cl -> CCOC(=O)C(O)Cl + methane, C; broken C-C in CCOC(=O)C(C)O 319.7, Cl-H in hydrogen chloride, Cl 431.1; formed C-Cl in CCOC(=O)C(O)Cl 292.1, C-H in methane, C 438.0; ΔH 750.8 - 730.1 = 20.7 kJ/mol

CCOC(=O)C(O)C=O + ammonia, N -> CCOC(=O)C(O)C(N)=O + hydrogen, [H][H]; broken C-H in CCOC(=O)C(O)C=O 378.0, N-H in ammonia, N 448.6; formed C-N in CCOC(=O)C(O)C(N)=O 428.8, H-H in hydrogen, [H][H] 435.4; ΔH 826.6 - 864.2 = -37.6 kJ/mol

CCOC(=O)C(O)CC + water, O -> CCOC(=O)C(O)CCO + hydrogen, [H][H]; broken C-H in CCOC(=O)C(O)CC 424.8, O-H in water, O 496.4; formed C-O in CCOC(=O)C(O)CCO 398.0, H-H in hydrogen, [H][H] 435.4; ΔH 921.2 - 833.4 = 87.8 kJ/mol

COC(=O)C(O)F + ammonia, N -> COC(N)=O + OCF; broken C-C in COC(=O)C(O)F 379.4, N-H in ammonia, N 448.6; formed C-N in COC(N)=O 435.9, C-H in OCF 412.1; ΔH 828.0 - 848.0 = -20.0 kJ/mol